Geometry and vibrations, computed (isolated molecules, Å, at the energy minimum):

C#C[C@H]1CCC[C@H]1CO, C8H12O

Vibrational wavenumbers, cm⁻¹: 58, 141, 161, 174, 257, 283, 342, 440, 490, 499, 502, 573, 642, 651, 694, 749, 857, 883, 919, 935, 968, 1002, 1027, 1048, 1064, 1098, 1145, 1179, 1205, 1227, 1262, 1296, 1308, 1325, 1338, 1349, 1366, 1378, 1409, 1422, 1491, 1496, 1506, 1514, 2162, 3030, 3037, 3038, 3053, 3058, 3058, 3091, 3105, 3112, 3119, 3459, 3805
Zero-point energy: 483 kJ/mol
Entropy at 298.15 K (vibrations below 60 cm^-1 counted as 60): 384.7 J/(mol K)
Rotational constants (GHz): 2.230, 1.550, 1.115

21
C8H12O
H -2.5663 -0.0036 -1.5504
H 0.6333 1.9169 0.0897
H 3.2193 -2.4579 0.6635
H -1.7173 2.0772 -0.0503
C 0.1445 0.9581 0.2753
H 0.4205 -1.3215 1.7643
H -1.2886 1.0130 -2.2141
H 1.1818 0.4614 -1.5579
H -0.8778 -1.5493 -0.6083
C 0.7069 -0.0884 -0.7422
H -0.0802 1.3585 2.3668
H 1.4691 0.6252 1.9460
H -1.9130 0.5037 0.7211
C 0.3973 0.6094 1.7351
C -1.3621 1.0481 -0.0466
C -0.5342 -0.7918 -1.3143
C 2.5032 -1.7798 0.2698
C 1.7023 -1.0074 -0.1989
H -0.3291 -1.2757 -2.2675
O -0.1625 -0.6395 2.1093
C -1.5472 0.3435 -1.3905

C#C[C@H]1CCC[C@H]1Cc1ccccc1, C14H16

Vibrational wavenumbers, cm⁻¹: 28, 55, 62, 84, 122, 137, 209, 233, 279, 346, 376, 411, 444, 495, 564, 591, 626, 629, 639, 645, 681, 713, 764, 789, 826, 829, 861, 868, 899, 916, 932, 971, 988, 996, 1005, 1019, 1040, 1050, 1056, 1087, 1110, 1147, 1161, 1173, 1199, 1204, 1218, 1232, 1237, 1278, 1288, 1319, 1328, 1333, 1348, 1354, 1364, 1381, 1396, 1486, 1490, 1493, 1498, 1518, 1533, 1632, 1654, 2162, 3017, 3036, 3050, 3053, 3070, 3077, 3085, 3095, 3111, 3124, 3163, 3175, 3185, 3193, 3206, 3460
Zero-point energy: 681 kJ/mol
Entropy at 298.15 K (vibrations below 60 cm^-1 counted as 60): 470.8 J/(mol K)
Rotational constants (GHz): 1.364, 0.430, 0.379

30
C14H16
C 0.9226 2.4776 -0.3770
C 2.9829 1.0380 -1.5479
C 0.0283 -2.2025 0.0997
H -3.8561 -1.1846 0.9697
H 0.1437 1.3195 1.9400
H 0.9155 -0.2352 1.6562
H 1.4250 4.0356 -1.7613
H -1.4779 0.8307 0.1162
H -0.4378 -0.7670 -1.3427
C 2.6892 2.3168 -2.0069
C 1.6561 3.0373 -1.4163
H 3.2617 2.7503 -2.8146
C 1.2058 1.1932 0.0903
H -2.4098 0.2120 2.2474
C -0.8302 -1.1219 -0.3893
C -1.8772 -0.5669 1.7036
C -0.9513 0.0230 0.6354
H -1.2769 -1.1189 2.4284
H 2.4690 -0.5184 -0.1585
H 3.7861 0.4721 -1.9991
H -2.3817 -2.5742 -0.9456
C 0.7105 -3.1042 0.5214
C -2.8236 -1.5281 0.9485
H -2.8253 -0.8781 -1.1290
H 1.3144 -3.9018 0.8770
C 2.2454 0.4816 -0.5072
H -2.8039 -2.5166 1.4036
C -2.2904 -1.5877 -0.4966
C 0.3645 0.5737 1.1730
H 0.1214 3.0447 0.0813

C#C[C@H]1CCC[C@@H]1Cc1ccccc1, C14H16

Vibrational wavenumbers, cm⁻¹: 36, 50, 66, 79, 116, 130, 202, 246, 254, 363, 413, 414, 460, 502, 515, 535, 614, 629, 641, 644, 648, 716, 763, 777, 795, 827, 865, 888, 931, 934, 959, 966, 991, 1006, 1014, 1020, 1036, 1051, 1066, 1084, 1117, 1124, 1172, 1187, 1199, 1201, 1225, 1240, 1276, 1283, 1290, 1321, 1330, 1334, 1343, 1357, 1366, 1388, 1403, 1488, 1490, 1495, 1503, 1523, 1533, 1631, 1654, 2167, 3014, 3034, 3039, 3049, 3060, 3070, 3083, 3093, 3107, 3123, 3168, 3169, 3185, 3194, 3206, 3462
Zero-point energy: 682 kJ/mol
Entropy at 298.15 K (vibrations below 60 cm^-1 counted as 60): 472.1 J/(mol K)
Rotational constants (GHz): 1.091, 0.492, 0.403

30
C14H16
H -0.0714 -0.0393 -3.4645
C 0.1736 -0.2290 1.5531
C 1.5702 -2.1926 1.8141
H -1.3179 1.2859 1.6931
C 0.3843 -1.6002 1.3943
C 2.3667 -0.0562 2.5727
H 0.9311 1.5875 -0.3413
C -1.1019 0.4108 1.0766
H 1.0706 1.8901 -2.6550
H 3.4868 -1.8816 2.7339
C -1.0843 0.8491 -0.3904
C -0.8044 -0.2632 -1.4121
H 1.7133 -3.2566 1.6869
H -1.9284 -0.2891 1.2141
H 3.1320 0.5503 3.0364
C 0.0401 1.8444 -2.3080
H -3.4534 -2.8805 -1.5160
C 2.5664 -1.4216 2.4034
C -0.0280 1.8861 -0.7678
H -0.3912 -2.2058 0.9418
C 1.1790 0.5316 2.1508
H -1.6270 0.7095 -3.1425
C -2.6940 -2.1395 -1.4837
H 0.1505 -0.7286 -1.1502
H -0.2645 2.8763 -0.3798
H -2.0751 1.2535 -0.6229
H -0.4813 2.6930 -2.7474
C -1.8287 -1.2987 -1.4584
H 1.0257 1.5941 2.2924
C -0.6390 0.5201 -2.7236

C#C[C@H]1CCC[C@H]1N(C)C, C9H15N

Vibrational wavenumbers, cm⁻¹: 64, 103, 107, 134, 214, 221, 263, 278, 322, 371, 393, 450, 487, 555, 638, 650, 652, 681, 814, 836, 848, 918, 931, 968, 1010, 1037, 1066, 1069, 1101, 1115, 1140, 1173, 1195, 1207, 1244, 1258, 1284, 1300, 1318, 1326, 1344, 1352, 1381, 1391, 1441, 1472, 1491, 1495, 1499, 1500, 1510, 1518, 1519, 2169, 2881, 2924, 2932, 3052, 3060, 3071, 3076, 3086, 3087, 3102, 3117, 3126, 3132, 3137, 3464
Zero-point energy: 587 kJ/mol
Entropy at 298.15 K (vibrations below 60 cm^-1 counted as 60): 418.6 J/(mol K)
Rotational constants (GHz): 1.788, 1.162, 0.888

25
C9H15N
C 0.7047 -1.1050 0.0504
C -0.1395 0.0711 -0.4797
H 2.0607 2.5750 -0.4326
H -0.1752 -0.0583 -1.5785
H -0.3116 -2.5240 -1.1958
C 1.7315 1.5595 -0.6445
H -0.5609 2.3413 -1.8138
C -0.4806 2.4188 -0.7168
C -1.6156 -1.7178 0.3437
H 1.6125 -1.2445 -0.5364
C -0.2684 -2.2772 -0.1339
H -1.6306 0.3553 1.0353
H -0.0706 3.3971 -0.4733
C 1.3575 -0.8310 2.6237
C 1.0690 -0.9369 1.4575
H -1.4801 2.3537 -0.2939
H -2.4506 -2.1811 -0.1780
H 1.8085 1.3927 -1.7316
H 0.0461 -3.1660 0.4084
H -2.3208 0.1538 -0.5723
H 2.4058 0.8749 -0.1354
H 1.6154 -0.7261 3.6479
C -1.5381 -0.1944 0.0990
H -1.7440 -1.9187 1.4058
N 0.3750 1.3878 -0.1551

C#C[C@H]1CCC[C@@H]1N(C)C, C9H15N

Vibrational wavenumbers, cm⁻¹: 46, 88, 148, 167, 217, 254, 265, 289, 340, 373, 412, 461, 511, 542, 546, 628, 640, 644, 800, 879, 888, 937, 939, 959, 1003, 1060, 1068, 1074, 1098, 1112, 1129, 1162, 1182, 1205, 1247, 1264, 1276, 1308, 1314, 1324, 1343, 1354, 1374, 1391, 1444, 1474, 1492, 1497, 1498, 1500, 1510, 1516, 1518, 2166, 2916, 2937, 2947, 3036, 3045, 3056, 3069, 3086, 3088, 3106, 3110, 3124, 3136, 3138, 3462
Zero-point energy: 587 kJ/mol
Entropy at 298.15 K (vibrations below 60 cm^-1 counted as 60): 415.2 J/(mol K)
Rotational constants (GHz): 1.656, 1.213, 0.780

25
C9H15N
H 2.3013 -1.4641 -2.0245
C 0.3903 3.2947 -0.4944
C -1.8280 0.5814 1.3813
C 0.8420 0.1698 -2.1226
H 1.3234 0.9662 -2.6847
H -0.2660 -1.1619 2.6828
C 0.9385 -1.3672 -0.3081
H 0.2549 -0.4275 -2.8205
H -1.1368 0.6180 -1.3299
C -0.9325 -1.5484 1.8951
C -0.0968 0.7260 -1.0199
H -2.0336 1.3117 0.6027
N -1.1431 -0.5795 0.8312
H -2.7747 0.2650 1.8154
H -1.8917 -1.7893 2.3500
H -1.2326 1.0776 2.1632
H 1.5039 -1.8741 0.4717
C 0.1594 2.1347 -0.7327
H -0.5041 -2.4648 1.4981
H 0.7389 0.3624 0.9548
C 1.8197 -0.7337 -1.3767
H 2.6025 -0.1351 -0.9061
H 0.2572 -2.0897 -0.7654
C 0.1220 -0.1887 0.2239
H 0.5860 4.3167 -0.2848

C#C[C@H]1CCC[C@H]1OC(C)=O, C9H12O2

Vibrational wavenumbers, cm⁻¹: 43, 49, 77, 88, 111, 147, 175, 246, 326, 339, 397, 470, 558, 603, 645, 646, 660, 669, 692, 807, 829, 868, 907, 921, 980, 1001, 1022, 1039, 1069, 1073, 1110, 1162, 1184, 1216, 1240, 1284, 1290, 1302, 1321, 1344, 1352, 1383, 1401, 1419, 1481, 1487, 1493, 1499, 1520, 1796, 2169, 3056, 3066, 3071, 3077, 3080, 3104, 3111, 3125, 3135, 3142, 3182, 3464
Zero-point energy: 506 kJ/mol
Entropy at 298.15 K (vibrations below 60 cm^-1 counted as 60): 445.8 J/(mol K)
Rotational constants (GHz): 1.803, 0.800, 0.706

23
C9H12O2
O -1.2436 -0.4780 0.3812
C 0.4688 0.6374 -1.6111
H 0.1107 1.0530 2.4257
H -0.4783 1.7846 0.9384
H 2.3200 1.7526 1.8676
H -3.6051 -1.5233 0.5161
H -3.2381 -1.1849 -1.1684
H -3.2405 -2.8705 -0.5943
O -0.7439 -2.6231 -0.0748
C 2.2845 0.5048 0.0751
H 2.8230 -0.2365 0.6669
C -3.0079 -1.8445 -0.3341
H -0.4304 1.9175 -3.2520
C 0.1326 -0.2422 0.6815
H 1.2725 -1.1700 -0.9258
H 2.9661 0.8939 -0.6770
C 1.6990 1.5981 0.9882
C 1.0554 -0.1739 -0.5454
H 0.4912 -1.0507 1.3185
C 0.2764 1.1185 1.3529
H 1.6492 2.5453 0.4554
C -1.5505 -1.7311 -0.0054
C -0.0112 1.3230 -2.4792